# Reaction enthalpies from bond strengths, calculated (isolated molecules, 298.15 K, bond dissociation enthalpies in kJ/mol, ±1.9 kJ/mol)

CC(C)c1cn[nH]c1 + hydrogen ([H][H]) -> c1cn[nH]c1 + propane (CCC)
Broken: C-C in CC(C)c1cn[nH]c1 451, H-H in hydrogen ([H][H]) 435
Formed: C-H in c1cn[nH]c1 505, C-H in propane (CCC) 412
ΔH = 886 - 917 = -31 kJ/mol